Electron affinities of radicals (calculated, gas phase, 298.15 K, machine-learned potential, ±1.9 kJ/mol)

{"radical": "N#C[CH]c1cc[nH]n1", "anion": "N#C[CH-]c1cc[nH]n1", "electron_affinity_kj_per_mol": 163.5}
{"radical": "N#CCC1=N[N]C=C1", "anion": "N#CCc1cc[n-]n1", "electron_affinity_kj_per_mol": 323.5}
{"radical": "CN(C)C=CC=C[NH]", "anion": "CN(C)C=CC=C[NH-]", "electron_affinity_kj_per_mol": 94.7}
{"radical": "[C]#CCCCCC(=C)C", "anion": "[C-]#CCCCCC(=C)C", "electron_affinity_kj_per_mol": 289.5}
{"radical": "[NH]CC#CCC=O", "anion": "[NH-]CC#CCC=O", "electron_affinity_kj_per_mol": 113.0}
{"radical": "NCC#C[CH]C=O", "anion": "NCC#C[CH-]C=O", "electron_affinity_kj_per_mol": 209.1}